## Geometry, calculated (gas phase, Å, at the energy minimum)

17
C6H7FO3
H 2.412 1.712 -0.417
O 1.668 -0.932 0.845
H 3.168 0.169 -0.874
C -0.124 0.526 0.243
O -0.659 0.879 -2.122
H 1.759 0.816 -1.775
O -1.888 -0.540 -0.900
C 1.313 -0.011 0.151
H -2.844 -1.312 0.706
H -0.419 -0.775 1.966
C 2.228 0.706 -0.799
F -1.210 -2.342 0.244
C -1.827 -1.129 0.374
H -0.055 1.600 0.418
C -0.999 -0.203 1.248
H -1.657 0.489 1.768
C -0.867 0.347 -1.075
SMILES: CC(=O)[C@@H]1C[C@H](F)OC1=O

21
C8H10F2O
H 0.014 -2.104 0.205
F -2.905 4.480 -0.484
C -0.656 1.994 0.076
H 1.751 -5.248 -0.194
C -0.494 0.561 0.150
H 2.796 -1.450 -0.953
C 0.634 -0.070 -0.230
C -1.769 2.650 0.433
H -2.643 2.134 0.810
C 1.983 -2.055 -0.576
F -2.146 4.672 1.549
C 0.827 -1.500 -0.172
H 0.423 -4.192 -0.734
H -0.964 4.592 -0.052
C -1.870 4.124 0.330
C 1.321 -4.256 -0.118
H 0.190 2.563 -0.297
H 1.460 0.525 -0.608
H 1.064 -4.042 0.920
H -1.330 -0.018 0.529
O 2.313 -3.359 -0.585
SMILES: CO/C=C/C=C/C=C/C(F)F

21
C8H10F2O
C -3.609 0.164 1.609
C 2.826 -0.114 -0.201
H -3.511 0.090 -0.554
F -4.451 -0.901 1.740
O 3.639 -0.110 -1.271
H 0.925 -0.017 -1.110
H 3.397 -0.163 0.716
H 3.799 -0.030 -3.273
H -0.920 -0.053 2.280
C 1.482 -0.066 -0.186
C -2.876 0.077 0.322
H 2.360 -0.905 -2.695
H 2.412 0.875 -2.619
F -4.399 1.276 1.614
C -1.542 -0.004 0.191
C -0.564 -0.042 1.260
H 1.397 -0.112 1.962
H -1.160 -0.051 -0.820
C 3.004 -0.038 -2.537
C 0.774 -0.076 1.075
H -2.983 0.201 2.496
SMILES: CO/C=C/C=C\C=C/C(F)F